Enthalpies of isomers (calculated, gas phase, 298.15 K):

**C12H10O2 (±0.6 kcal/mol)**

isomer: ΔH relative to the lowest isomer listed (kcal/mol)
- C(=C/c1ccco1)/Oc1ccccc1: 0.0
- C#C/C(O)=C/C(=O)Cc1ccccc1: 10.3

**C4H10OSi (±0.3 kcal/mol)**

- O[C@H]1CC[C@H]1[SiH3]: 6.5
- CO[C@H]1C[C@H]1[SiH3]: 19.6
- [SiH3][C@H]1CCCO1: 0.0

**C8H14ClN5O2Si (±0.3 kcal/mol)**

- C[Si](C)(CCl)[C@H]1C[C@@H](/N=N/c2nnon2)CO1: 0.0
- C[Si](C)(CCl)[C@H]1C[C@H](/N=N/c2nnon2)CO1: 0.2

**C11H10BF3O3 (±0.8 kcal/mol)**

- O=C(/C=C\B(O)O)Cc1ccc(C(F)(F)F)cc1: 4.8
- O=C(/C=C/c1ccc(C(F)(F)F)cc1)CB(O)O: 0.0
- O=C[C@H](/C=C/c1ccc(C(F)(F)F)cc1)B(O)O: 9.6
- O=C[C@H](/C=C\B(O)O)c1ccc(C(F)(F)F)cc1: 14.6

**C6H10BrF (±0.18 kcal/mol)**

- F[C@H]1CCC[C@H](Br)C1: 0.0
- F[C@H]1CCC[C@@H](Br)C1: 0.6

**C14H18N4O4 (±0.3 kcal/mol)**

- C[C@H]1CCO[C@@](/N=C/c2ccc([C@@H](N)C=O)cn2)(C(N)=O)O1: 0.0
- C[C@H]1CCO[C@](/N=C/c2ccc([C@H](N)C=O)cn2)(C(N)=O)O1: 0.6
- C[C@H]1CCO[C@@](/N=C/c2ccc([C@H](N)C=O)cn2)(C(N)=O)O1: 3.9
- C[C@H]1CCO[C@](/N=C/c2ccc([C@@H](N)C=O)cn2)(C(N)=O)O1: 2.9

**C8H19N5O2 (±0.7 kcal/mol)**

- CN(C)[C@H]1N[C@H](CO)[C@@H](NN)[C@@H]1C(N)=O: 0.0
- CO[C@]12NC[C@H](NN)[C@H]1C[C@@H](NN)CO2: 40.1
- CN(CNO)[C@H]1CCCN[C@H](/C=N/O)N1: 74.9

**C10H17BF2O2 (±0.2 kcal/mol)**

- C=C[C@H]1CCCC[C@@H](C(F)(F)B(O)O)C1: 0.0
- C=C[C@H]1CCCC[C@H](C(F)(F)B(O)O)C1: 0.0